**Enthalpies of isomers (computed, gas phase, 298.15 K)**

C9H17NO2 (±0.5 kcal/mol):

isomer	relative enthalpy (kcal/mol)
C/N=C(\CCC(=O)O)C(C)(C)C	0.0
C/N=C(\CC(=O)OC)C(C)(C)C	10.6
C/N=C(\CC(C)(C)C)C(=O)OC	12.8

C6H11NS2 (±0.19 kcal/mol):

isomer	relative enthalpy (kcal/mol)
C1C[C@@H]2CNCS[C@H]2S1	0.0
C1C[C@@H]2CNCS[C@@H]2S1	3.1

C10H8F3NO (±0.7 kcal/mol):

isomer	relative enthalpy (kcal/mol)
C[C@@](O)(C#N)c1ccc(C(F)(F)F)cc1	0.0
N#C[C@@H](COC(F)(F)F)c1ccccc1	1.5
C=NC(=O)Cc1ccc(C(F)(F)F)cc1	5.2
O=C(/C=C/C(F)(F)F)Cc1ccncc1	12.6
Nc1ccc(C2=C[C@@H]2OC(F)(F)F)cc1	38.6

C8H12O2S (±0.2 kcal/mol):

isomer	relative enthalpy (kcal/mol)
C=C[C@@H](CO)S/C=C\[C@@H]1CO1	0.0
C=C[C@@H](CO)S/C=C\[C@H]1CO1	1.0
C=C[C@@H](CO)S/C=C/[C@H]1CO1	1.0
C=C[C@@H](CO)S/C=C/[C@@H]1CO1	1.1

C8H14Si (±0.19 kcal/mol):

isomer	relative enthalpy (kcal/mol)
[SiH3]/C=C/[C@@H]1C[C@H]1C1CC1	0.0
[SiH3]/C=C/[C@@H]1C[C@@H]1C1CC1	0.6
[SiH3]/C=C\[C@@H]1C[C@@H]1C1CC1	1.3
[SiH3]/C=C\[C@@H]1C[C@H]1C1CC1	1.9

C11H18O3 (±0.6 kcal/mol):

isomer	relative enthalpy (kcal/mol)
C=CCCC(=O)O[C@@H](C)CCC(C)=O	0.0
CC(=O)C[C@@H](C)OC(=O)CC1CCC1	5.2
O=C(OCC1CCC1)OCC1CCC1	28.2

C11H22O (±0.5 kcal/mol):

isomer	relative enthalpy (kcal/mol)
CCCC(C)(C)C1(O)CCCC1	0.0
COC1(C(C)(C)C)CCCCC1	8.8

C12H17N3O3 (±0.3 kcal/mol):

isomer	relative enthalpy (kcal/mol)
CO[C@@H]1CNCC[C@]1(OC)C(=O)c1cccnn1	0.0
CO[C@@H]1CNCC[C@@]1(OC)C(=O)c1cccnn1	1.2